Calculated vibrations (gas phase, harmonic)

**C[Si](C)(C)COC(=O)Cc1ccncc1, C11H17NO2Si**

Frequencies (harmonic, cm-1): 22, 32, 38, 44, 70, 91, 144, 148, 159, 160, 176, 198, 211, 217, 246, 270, 317, 351, 384, 449, 497, 532, 604, 636, 674, 678, 681, 690, 710, 714, 735, 772, 783, 809, 825, 863, 868, 881, 885, 889, 901, 966, 981, 1004, 1009, 1028, 1092, 1105, 1150, 1230, 1243, 1258, 1275, 1288, 1291, 1295, 1298, 1316, 1338, 1371, 1446, 1454, 1456, 1459, 1460, 1469, 1471, 1476, 1484, 1531, 1612, 1646, 1788, 3027, 3028, 3028, 3060, 3085, 3107, 3110, 3111, 3112, 3113, 3121, 3121, 3150, 3171, 3174, 3194, 3197
Zero-point energy: 685.2 kJ/mol
Entropy at 298.15 K (vibrations below 60 cm^-1 counted as 60): 561.1 J/(mol K)
Rotational constants (GHz): 0.793, 0.380, 0.319

**Cc1ccc(CC(=O)OCC(=O)O)cc1, C11H12O4**

Frequencies (harmonic, cm-1): 12, 20, 29, 33, 52, 80, 102, 147, 242, 287, 308, 324, 366, 395, 413, 457, 484, 505, 517, 624, 647, 651, 662, 718, 744, 800, 826, 852, 859, 886, 887, 957, 964, 985, 1012, 1042, 1055, 1065, 1104, 1131, 1154, 1179, 1204, 1224, 1244, 1280, 1306, 1321, 1329, 1343, 1356, 1418, 1440, 1446, 1468, 1483, 1497, 1502, 1555, 1625, 1665, 1805, 1846, 3039, 3084, 3091, 3106, 3128, 3145, 3151, 3170, 3170, 3186, 3188, 3776
Zero-point energy: 563.2 kJ/mol
Entropy at 298.15 K (vibrations below 60 cm^-1 counted as 60): 513.2 J/(mol K)
Rotational constants (GHz): 1.726, 0.242, 0.237

**Cc1ccc(CC(=O)OCCC#N)cc1, C12H13NO2**

Frequencies (harmonic, cm-1): 19, 23, 32, 44, 63, 83, 122, 168, 185, 241, 320, 329, 353, 368, 390, 413, 444, 464, 511, 572, 647, 654, 710, 728, 798, 817, 833, 850, 853, 874, 917, 956, 972, 987, 1012, 1026, 1041, 1066, 1077, 1103, 1131, 1154, 1205, 1220, 1243, 1254, 1278, 1306, 1328, 1328, 1350, 1371, 1418, 1422, 1445, 1475, 1482, 1496, 1497, 1503, 1554, 1624, 1664, 1798, 2301, 3040, 3072, 3081, 3094, 3106, 3124, 3128, 3146, 3159, 3170, 3177, 3187, 3194
Zero-point energy: 595.7 kJ/mol
Entropy at 298.15 K (vibrations below 60 cm^-1 counted as 60): 514.2 J/(mol K)
Rotational constants (GHz): 0.894, 0.433, 0.332

**Cc1ccc(CC(=O)OCF)cc1, C10H11FO2**

Frequencies (harmonic, cm-1): 16, 25, 34, 46, 89, 105, 149, 246, 308, 328, 370, 409, 413, 458, 504, 559, 636, 651, 716, 733, 799, 822, 852, 854, 881, 958, 965, 986, 1012, 1042, 1065, 1079, 1099, 1131, 1156, 1192, 1204, 1224, 1245, 1274, 1320, 1322, 1333, 1352, 1418, 1446, 1463, 1482, 1497, 1502, 1520, 1555, 1625, 1665, 1822, 3040, 3081, 3106, 3107, 3129, 3143, 3170, 3171, 3181, 3186, 3188
Zero-point energy: 505.2 kJ/mol
Entropy at 298.15 K (vibrations below 60 cm^-1 counted as 60): 474.3 J/(mol K)
Rotational constants (GHz): 1.908, 0.358, 0.340